Tautomers (calculated, gas phase, 298.15 K, ±2 kJ/mol):

tautomer A	tautomer B	ΔH (A to B) (kJ/mol)	ΔG (A to B) (kJ/mol)	B at equilibrium (%)
O=C(CCCl)OC(O)=CC1CC1	O=C(CCCl)OC(=O)CC1CC1	-71.2	-70.0	>99
O=C(CC1CC1)OC(O)=CCCl	O=C(CCCl)OC(=O)CC1CC1	-66.1	-66.0	>99
OC(=CCCl)OC(O)=CC1CC1	O=C(CCCl)OC(=O)CC1CC1	-166.4	-165.6	>99
O=C(CCF)OC(O)=CCCl	O=C(CCF)OC(=O)CCCl	-66.3	-66.4	>99
OC(=CCF)OC(O)=CCCl	O=C(CCF)OC(=O)CCCl	-172.8	-173.4	>99
O=C(CCCl)OC(O)=CCF	O=C(CCF)OC(=O)CCCl	-68.3	-69.1	>99